## Computed conformers (gas phase, atoms numbered as in the SMILES, hydrogens last, ±0.4 kJ/mol)

### CP(C)[C@]12CCC[C@H]1C[C@H]2/C=N\[C@@H]1Cc2ncc(C(F)F)nc2C1

conformer: shape | energy above the lowest (kJ/mol)
1: C1-P2-C4-C5 172°; C9-C10-C11-N12 -175°; C11-N12-C13-C14 -113°; C17-C18-C19-F20 -54° | 0.0
2: C1-P2-C4-C5 70°; C9-C10-C11-N12 -180°; C11-N12-C13-C14 -133°; C17-C18-C19-F20 -80° | 0.8
3: C1-P2-C4-C5 -170°; C9-C10-C11-N12 -141°; C11-N12-C13-C14 -137°; C17-C18-C19-F20 -35° | 5.6
4: C1-P2-C4-C5 -69°; C9-C10-C11-N12 -140°; C11-N12-C13-C14 -135°; C17-C18-C19-F20 28° | 5.9
5: C1-P2-C4-C5 -179°; C9-C10-C11-N12 -61°; C11-N12-C13-C14 -132°; C17-C18-C19-F20 -46° | 10.5

### CP(C)[C@]12CCC[C@H]1C[C@@H]2/C=N/[C@H]1Cc2ncc(C(F)F)nc2C1

1: C1-P2-C4-C5 58°; C9-C10-C11-N12 153°; C11-N12-C13-C14 125°; C17-C18-C19-F20 -62° | 0.0
2: C1-P2-C4-C5 161°; C9-C10-C11-N12 4°; C11-N12-C13-C14 120°; C17-C18-C19-F20 -32° | 1.5
3: C1-P2-C4-C5 162°; C9-C10-C11-N12 4°; C11-N12-C13-C14 122°; C17-C18-C19-F20 -46° | 1.6
4: C1-P2-C4-C5 -42°; C9-C10-C11-N12 11°; C11-N12-C13-C14 117°; C17-C18-C19-F20 -53° | 3.2

### CP(C)[C@]12CCCC[C@]1(C(=O)NC1CCCC1)CNSCC2

1: C1-P2-C4-C5 37°; C8-C9-C10-O11 85°; C9-C10-N12-C13 -179°; C10-N12-C13-C14 -118°; P2 on C4 axial; C22 on C4 equatorial; C10 on C9 axial; C18 on C9 equatorial | 0.0
2: C1-P2-C4-C5 -44°; C8-C9-C10-O11 96°; C9-C10-N12-C13 -176°; C10-N12-C13-C14 -78°; P2 on C4 axial; C22 on C4 equatorial; C10 on C9 axial; C18 on C9 equatorial | 6.8
3: C1-P2-C4-C5 -144°; C8-C9-C10-O11 99°; C9-C10-N12-C13 179°; C10-N12-C13-C14 -60°; P2 on C4 axial; C22 on C4 equatorial; C10 on C9 axial; C18 on C9 equatorial | 9.5
4: C1-P2-C4-C5 -69°; C8-C9-C10-O11 106°; C9-C10-N12-C13 -176°; C10-N12-C13-C14 -129°; P2 on C4 axial; C22 on C4 equatorial; C10 on C9 axial; C18 on C9 equatorial | 31.7

### CP(C)[C@]12CCCC[C@@]1(C(=O)NC1CCCC1)CNSCC2

1: C1-P2-C4-C5 -65°; C8-C9-C10-O11 -30°; C9-C10-N12-C13 176°; C10-N12-C13-C14 80°; P2 on C4 equatorial; C22 on C4 axial; C10 on C9 axial; C18 on C9 equatorial | 0.0
2: C1-P2-C4-C5 -172°; C8-C9-C10-O11 -178°; C9-C10-N12-C13 178°; C10-N12-C13-C14 -78°; P2 on C4 axial; C22 on C4 equatorial; C10 on C9 equatorial; C18 on C9 axial | 0.9
3: C1-P2-C4-C5 -69°; C8-C9-C10-O11 -11°; C9-C10-N12-C13 -170°; C10-N12-C13-C14 170°; P2 on C4 equatorial; C22 on C4 axial; C10 on C9 axial; C18 on C9 equatorial | 7.6
4: C1-P2-C4-C5 -147°; C8-C9-C10-O11 137°; C9-C10-N12-C13 -180°; C10-N12-C13-C14 53°; P2 on C4 axial; C22 on C4 equatorial; C10 on C9 equatorial; C18 on C9 axial; hydrogen bond N19-H···O11 2.15 Å | 9.2
5: C1-P2-C4-C5 -88°; C8-C9-C10-O11 -130°; C9-C10-N12-C13 -178°; C10-N12-C13-C14 78°; P2 on C4 equatorial; C22 on C4 axial; C10 on C9 axial; C18 on C9 equatorial | 11.8

### CP(C)[C@]12CCCC[C@]1(/N=C\c1cnccc1Cl)CCCNCC2

1: C1-P2-C4-C5 -144°; C8-C9-N10-C11 -39°; N10-C11-C12-C13 -62°; P2 on C4 axial; C24 on C4 equatorial; N10 on C9 axial; C19 on C9 equatorial | 0.0
2: C1-P2-C4-C5 55°; C8-C9-N10-C11 -41°; N10-C11-C12-C13 -61° | 8.6
3: C1-P2-C4-C5 52°; C8-C9-N10-C11 -71°; N10-C11-C12-C13 65° | 16.1

### CP(C)[C@]12CCCC[C@@]1(/N=C/c1cnccc1Cl)CCCNCC2

1: C1-P2-C4-C5 -46°; C8-C9-N10-C11 65°; N10-C11-C12-C13 -18°; P2 on C4 axial; C24 on C4 equatorial; N10 on C9 equatorial; C19 on C9 axial | 0.0
2: C1-P2-C4-C5 -46°; C8-C9-N10-C11 4°; N10-C11-C12-C13 167°; P2 on C4 axial; C24 on C4 equatorial; N10 on C9 equatorial; C19 on C9 axial | 4.6
3: C1-P2-C4-C5 32°; C8-C9-N10-C11 138°; N10-C11-C12-C13 6° | 11.3
4: C1-P2-C4-C5 -85°; C8-C9-N10-C11 36°; N10-C11-C12-C13 12° | 19.8